Geometry, computed (gas phase, Å, at the energy minimum)

**CO[C@H]1C[C@@H]2CCCCC[C@@H]2N1Cc1c(O)n[nH]c1P(C)C, C16H28N3O2P**

Rotational constants (GHz): 0.382, 0.181, 0.138

50
C16H28N3O2P
C 1.9657 3.3312 -0.2371
O 1.3065 2.2904 0.4667
C 0.8983 1.2094 -0.4063
C 2.0798 0.3519 -0.8147
C 2.3257 -0.5019 0.4315
C 3.1195 -1.7648 0.1323
C 3.3550 -2.6752 1.3386
C 2.2246 -3.6677 1.5891
C 0.8876 -3.0514 1.9841
C 0.3018 -2.0684 0.9714
C 0.9117 -0.6722 1.0417
N 0.0753 0.2802 0.2919
C -1.0428 0.8298 1.0545
C -1.8975 1.7513 0.2572
C -1.8181 3.1612 0.1954
O -0.9384 3.9518 0.8402
N -2.7462 3.6919 -0.5825
N -3.4255 2.6136 -1.0419
C -2.9593 1.4316 -0.5742
P -3.6145 -0.2150 -0.9504
C -4.9951 0.2504 -2.0699
C -2.3677 -0.7490 -2.1917
H 2.9417 3.0119 -0.6045
H 1.3582 3.6753 -1.0784
H 2.1019 4.1546 0.4585
H 0.3560 1.6613 -1.2429
H 1.7847 -0.2725 -1.6602
H 2.9525 0.9309 -1.1095
H 2.9089 0.0973 1.1341
H 4.0825 -1.4482 -0.2754
H 2.6291 -2.3353 -0.6620
H 4.2751 -3.2410 1.1826
H 3.5185 -2.0632 2.2313
H 2.5307 -4.3660 2.3710
H 2.0826 -4.2631 0.6817
H 0.1741 -3.8619 2.1431
H 0.9913 -2.5426 2.9478
H 0.3926 -2.4598 -0.0455
H -0.7687 -1.9658 1.1611
H 0.9439 -0.3788 2.1006
H -0.6812 1.3536 1.9498
H -1.6485 -0.0098 1.4004
H -0.1543 3.4056 1.0072
H -4.2144 2.7653 -1.6401
H -5.7867 0.7445 -1.5073
H -4.6700 0.8901 -2.8923
H -5.4117 -0.6623 -2.4937
H -2.6491 -1.7262 -2.5842
H -2.2807 -0.0371 -3.0130
H -1.4056 -0.8357 -1.6861

**C1C[C@H]2C[C@H]3COCS[C@H]3S[C@@H]2CO1, C10H16O2S2**

Rotational constants (GHz): 1.222, 0.349, 0.308

30
C10H16O2S2
C -0.1410 3.4864 0.9016
C 0.1310 2.1016 1.4618
C 0.4109 1.1133 0.3327
C 0.5694 -0.3078 0.8479
C 0.9387 -1.3303 -0.2220
C 1.0337 -2.7239 0.4296
O 0.6510 -3.7542 -0.4662
C -0.7408 -3.8704 -0.5669
S -1.5689 -2.2523 -0.8944
C -0.0445 -1.3935 -1.3938
S -0.3910 0.2012 -2.1500
C -0.7281 1.1956 -0.6763
C -0.9382 2.6359 -1.1245
O -1.2189 3.4689 -0.0191
H -0.4255 4.1844 1.6856
H 0.7578 3.8723 0.4032
H -0.7403 1.7696 2.0322
H 0.9808 2.1398 2.1475
H 1.3301 1.4185 -0.1821
H -0.3716 -0.6158 1.3149
H 1.3341 -0.3327 1.6302
H 1.9094 -1.0630 -0.6497
H 0.3962 -2.7623 1.3196
H 2.0567 -2.9394 0.7295
H -0.9364 -4.5524 -1.3890
H -1.1747 -4.2602 0.3579
H 0.3995 -1.9739 -2.2009
H -1.6518 0.8398 -0.2123
H -1.7880 2.7144 -1.7996
H -0.0396 2.9902 -1.6473

**CN(C)c1cccc(-c2ccc(C#N)cc2)c1, C15H14N2**

Rotational constants (GHz): 1.287, 0.204, 0.181

31
C15H14N2
C -3.0877 1.4759 -0.4377
N -3.1589 0.1465 0.1314
C -4.3868 -0.5808 -0.1154
C -1.9828 -0.5840 0.2148
C -2.0015 -1.9725 0.4332
C -0.8162 -2.6834 0.5510
C 0.4161 -2.0533 0.4452
C 0.4571 -0.6784 0.2144
C 1.7529 0.0222 0.0878
C 1.9351 1.2970 0.6329
C 3.1485 1.9562 0.5166
C 4.2087 1.3430 -0.1527
C 5.4669 2.0195 -0.2731
N 6.4833 2.5671 -0.3686
C 4.0434 0.0705 -0.7017
C 2.8250 -0.5785 -0.5792
C -0.7314 0.0410 0.0952
H -2.6984 1.4771 -1.4628
H -2.4560 2.1211 0.1702
H -4.0852 1.9053 -0.4433
H -5.2057 0.1302 -0.1732
H -4.3564 -1.1580 -1.0469
H -4.6021 -1.2627 0.7050
H -2.9369 -2.5028 0.5129
H -0.8603 -3.7487 0.7299
H 1.3317 -2.6154 0.5600
H 1.1245 1.7647 1.1737
H 3.2852 2.9366 0.9491
H 4.8650 -0.3968 -1.2245
H 2.6937 -1.5547 -1.0242
H -0.6711 1.0964 -0.1202

**CP(C)[C@H]1CCC=C[C@H]1c1ccc([N+](=O)[O-])cc1, C14H18NO2P**

Rotational constants (GHz): 0.640, 0.239, 0.202

36
C14H18NO2P
C 1.1287 1.9971 -0.5404
P 1.0249 0.7321 -1.8707
C 2.7773 0.7619 -2.4238
C 1.0399 -0.8745 -0.9291
C 1.8776 -0.9181 0.3449
C 2.0446 -2.3576 0.8227
C 0.7491 -3.1132 0.7830
C -0.3367 -2.6827 0.1377
C -0.3896 -1.4069 -0.6594
C -1.2868 -0.3726 -0.0089
C -2.0914 0.4458 -0.8070
C -2.8644 1.4550 -0.2502
C -2.8262 1.6335 1.1237
N -3.6349 2.7012 1.7235
O -4.3267 3.3766 0.9758
O -3.5670 2.8519 2.9349
C -2.0608 0.8271 1.9512
C -1.2992 -0.1806 1.3748
H 1.9544 1.8166 0.1482
H 1.2774 2.9678 -1.0135
H 0.1960 2.0372 0.0210
H 2.9725 1.7179 -2.9091
H 2.9425 -0.0249 -3.1590
H 3.4864 0.6399 -1.6042
H 1.4865 -1.5764 -1.6449
H 1.3874 -0.3272 1.1214
H 2.8578 -0.4688 0.1810
H 2.4473 -2.3766 1.8378
H 2.7808 -2.8730 0.1977
H 0.7068 -4.0604 1.3074
H -1.2480 -3.2684 0.1744
H -0.8348 -1.6340 -1.6321
H -2.0989 0.3002 -1.8781
H -3.4847 2.0962 -0.8563
H -2.0733 0.9906 3.0172
H -0.7147 -0.8325 2.0085

**CO[C@H](c1ccccc1)c1ccc(C#N)cc1, C15H13NO**

Rotational constants (GHz): 0.887, 0.264, 0.230

30
C15H13NO
C -1.3278 -0.2021 2.9751
O -0.1558 -0.0337 2.2026
C -0.4241 0.5050 0.9255
C -1.2437 -0.4416 0.0724
C -2.4651 -0.0475 -0.4614
C -3.2127 -0.9284 -1.2407
C -2.7416 -2.2126 -1.4783
C -1.5204 -2.6146 -0.9398
C -0.7733 -1.7323 -0.1727
C 0.8959 0.8326 0.2659
C 2.1086 0.4775 0.8484
C 3.3067 0.7829 0.2133
C 3.2950 1.4511 -1.0096
C 4.5302 1.7712 -1.6645
N 5.5268 2.0303 -2.1949
C 2.0800 1.8110 -1.5997
C 0.8921 1.4973 -0.9617
H -1.8639 0.7459 3.0779
H -1.0102 -0.5431 3.9553
H -1.9975 -0.9410 2.5307
H -0.9936 1.4380 1.0415
H -2.8375 0.9503 -0.2644
H -4.1607 -0.6129 -1.6528
H -3.3202 -2.8993 -2.0793
H -1.1523 -3.6140 -1.1234
H 0.1775 -2.0380 0.2439
H 2.1095 -0.0310 1.7997
H 4.2500 0.5070 0.6620
H 2.0780 2.3281 -2.5478
H -0.0498 1.7642 -1.4233

**CP(C)CNC(=O)CC(N)=O, C6H13N2O2P**

Rotational constants (GHz): 1.365, 0.619, 0.528

24
C6H13N2O2P
C -0.7640 -2.1576 1.5200
P -1.5028 -2.1678 -0.1631
C -2.2626 -0.4987 -0.1585
C 0.0169 -1.8257 -1.1723
N 0.7913 -0.6648 -0.7914
C 0.6551 0.5153 -1.4305
O -0.0127 0.6847 -2.4372
C 1.4582 1.6681 -0.8301
C 1.3574 1.7730 0.6762
N 0.9600 2.9732 1.1526
O 1.6254 0.8383 1.4167
H -0.1158 -3.0250 1.6441
H -1.5661 -2.2370 2.2533
H -0.1961 -1.2488 1.7275
H -2.5757 -0.2329 -1.1669
H -3.1412 -0.5165 0.4854
H -1.5731 0.2626 0.2100
H 0.6481 -2.7140 -1.1259
H -0.2926 -1.6879 -2.2069
H 1.2557 -0.6350 0.1057
H 2.5110 1.5050 -1.0662
H 1.1294 2.5734 -1.3320
H 0.8839 3.0914 2.1465
H 0.7103 3.7267 0.5431